# Heats of reaction, computed (gas phase, 298.15 K, ±0.03 eV)

| reaction | ΔH (eV) |
| --- | --- |
| CN(C=C[N+](=O)[O-])COc1ccccc1 + Cl → CN(COc1ccccc1)C(Cl)C[N+](=O)[O-] | -0.455 |
| CN(C=C[N+](=O)[O-])COc1ccccc1 + O[N+](=O)[O-] → CN(C=C[N+](=O)[O-])COc1ccccc1[N+](=O)[O-] + O | -1.126 |
| CN(C=C[N+](=O)[O-])C[N+](=O)[O-] + ClCl → CN(C=C[N+](=O)[O-])C(Cl)[N+](=O)[O-] + Cl | -0.982 |
| CN(C=C[N+](=O)[O-])C[N+](=O)[O-] + 3 [H][H] → CN(C=CN)C[N+](=O)[O-] + 2 O | -4.532 |
| CN(C=C[SiH3])CC(C)(C)C + O → CN(CC(C)(C)C)C(O)C[SiH3] | -0.266 |
| CN(C=C[SiH3])CC(C)(C)C + Cl → CN(CC(C)(C)C)C(Cl)C[SiH3] | -0.553 |
| CN(C=C[Si](C)(C)C)CCC#N + Cl → CN(CCC#N)CC(Cl)[Si](C)(C)C | -0.232 |
| CN(C=C[Si](C)(C)C)CCC#N + ClCl → C[Si](C)(C)C=CN(CCl)CCC#N + Cl | -1.404 |
| CN(C=C[Si](C)(C)C)CN + [H][H] → CN(CN)CC[Si](C)(C)C | -0.831 |
| CN(C=C[Si](C)(C)C)CN + ClCl → CN(C=C[Si](C)(C)CCl)CN + Cl | -1.146 |
| CN(C=C[Si](C)(C)C)CS(C)=O + BrBr → CN(CS(C)=O)C(Br)C(Br)[Si](C)(C)C | -1.050 |
| CN(C=C[Si](C)(C)C)CS(C)=O + O → CN(CS(C)=O)C(O)C[Si](C)(C)C | -0.471 |